Electron affinities of radicals (calculated, isolated molecules, 298.15 K, ±2 kJ/mol)

radical	anion	electron affinity (kJ/mol)
CO[C]1CCC(C2CCC2)C1=O	CO[C-]1CCC(C2CCC2)C1=O	137.3
CO[C]1CCC(F)C1=O	CO[C-]1CCC(F)C1=O	156.8
CO[C]1CCC(c2ccncc2)C1=O	CO[C-]1CCC(c2ccncc2)C1=O	165.6
COC1CC[C](C2CCC2)C1=O	COC1CC[C-](C2CCC2)C1=O	178.7
COC1CC[C](F)C1=O	COC1CC[C-](F)C1=O	183.6
COC(=O)C1CC[CH]C1=O	COC(=O)C1CC[CH-]C1=O	186.9
COC(=O)[C]1CCCC1=O	COC(=O)[C-]1CCCC1=O	240.4
COC1CC[C](c2ccncc2)C1=O	COC1CC[C-](c2ccncc2)C1=O	246.1